Isomers (calculated, gas phase, 298.15 K):

C13H21Cl2F3N2O4 (±0.015 eV)

isomer: ΔH relative to the lowest isomer listed (eV)
COCN(C)[C@@H]1CO[C@@]2(Cl)[C@@H]1[C@H](CCO)NC[C@]2(Cl)OC(F)(F)F: 0.000
COCN(C)[C@@H]1CO[C@@]2(Cl)[C@H]1[C@@H](CCO)NC[C@]2(Cl)OC(F)(F)F: 0.071
COCN(C)[C@@H]1CO[C@@]2(Cl)[C@H]1[C@@H](CCO)NC[C@@]2(Cl)OC(F)(F)F: 0.093
COCN(C)[C@@H]1CO[C@@]2(Cl)[C@@H]1[C@@H](CCO)NC[C@@]2(Cl)OC(F)(F)F: 0.258

C6H7ClO (±0.016 eV)

C=C(Cl)/C=C/C(C)=O: 0.000
CC(=O)/C=C/C=C\Cl: 0.011
ClCC1C=COC=C1: 0.219
CC#CC(=O)CCCl: 0.759
CC#CC[C@@H](Cl)C=O: 0.965
C#CC[C@@H](Cl)CC=O: 1.009
C#C[C@@H]1CO[C@@H](Cl)C1: 1.031
C#CCC/C(O)=C/Cl: 1.207
C#C[C@@H]1C[C@@H](Cl)CO1: 1.274
C=C(Cl)/C=C/[C@@H]1CO1: 1.298
C#CCCO/C=C/Cl: 1.922
C#C[C@@H](Cl)C[C@H]1CO1: 2.120

C15H20O (±0.03 eV)

Cc1ccc(/C=C/C(=O)CC(C)(C)C)cc1: 0.000
Cc1ccc(CC(=O)/C=C/C(C)(C)C)cc1: 0.082
C=C(/C=C/c1ccc(OC)cc1)C(C)(C)C: 1.107
C=C(CO/C=C\c1ccc(C)cc1)C(C)C: 1.117
C=C(CO/C=C\C(C)C)c1ccc(C)cc1: 1.142
C=C[C@@H](Cc1ccccc1)OC/C=C/CC: 1.407
C=C[C@@H](OC/C=C/C(C)C)c1ccccc1: 1.444
COc1ccc(C=C=CCC(C)(C)C)cc1: 1.584

C8H4FN5O2 (±0.011 eV)

N#CC#Cc1c(F)n[nH]c1/C(=N\O)C(N)=O: 0.000
N#CC#Cc1c(F)n[nH]c1/C(=N/O)C(N)=O: 0.041

C12H14O3 (±0.011 eV)

COC(=O)[C@@H]1C=CCC[C@H]1c1ccco1: 0.000
COC(=O)[C@@H]1C=CCC[C@@H]1c1ccco1: 0.014

C9H6F3NO (±0.03 eV)

FC(F)(F)Oc1c[nH]c2ccccc12: 0.000
N#CCc1cccc(OC(F)(F)F)c1: 0.277
N#C[C@@H](OC(F)(F)F)c1ccccc1: 0.510
N#Cc1cccc(OCC(F)(F)F)c1: 0.551
N#CCOc1cccc(C(F)(F)F)c1: 0.763
CC#Cc1cccnc1OC(F)(F)F: 1.501